# Calculated electron affinities of radicals (gas phase, 298.15 K, ±0.4 kcal/mol)

radical: anion, electron affinity (kcal/mol)
- O=S(=O)(O)OC[S]: O=S(=O)(O)OC[S-], 84.2
- [O]S(=O)(=O)OCS: O=S(=O)([O-])OCS, 115.5